**Tautomeric equilibria (calculated, isolated molecules, 298.15 K, ±0.02 eV)**

tautomer A	tautomer B	ΔH (A to B) (eV)	ΔG (A to B) (eV)	B at equilibrium (%)
O=[N+]([O-])c1ccc2[nH]c(C3CC3)nc2c1	O=[N+]([O-])c1ccc2nc(C3CC3)[nH]c2c1	-0.010	-0.006	56
O=[N+]([O-])c1ccc2[nH]c(S)nc2c1	O=[N+]([O-])c1ccc2nc(S)[nH]c2c1	-0.008	-0.008	58
O=[N+]([O-])c1ccc2[nH]c(=S)[nH]c2c1	O=[N+]([O-])c1ccc2nc(S)[nH]c2c1	0.312	0.286	<1
O=[N+]([O-])c1ccc2[nH]cnc2c1	O=[N+]([O-])c1ccc2nc[nH]c2c1	-0.004	-0.004	54
O=[N+]([O-])c1nc2cc(-c3ccccc3)ccc2[nH]1	O=[N+]([O-])c1nc2ccc(-c3ccccc3)cc2[nH]1	-0.009	-0.009	59